Calculated geometry and vibrations (gas phase, Å, at the energy minimum)

CCCSSCCOC, C6H14OS2

23
CCCSSCCOC C6H14OS2
H 1.18 0.16 0.08
C -0.68 1.57 -1.81
C -1.36 2.57 0.43
H -2.36 2.78 0.04
H 2.15 -0.37 1.46
H -0.49 -1.64 0.61
H 0.76 -4.29 0.69
C -0.34 2.54 -0.69
C 1.14 -0.32 1.06
H 1.43 -4.20 -0.95
H 0.57 -2.20 1.92
H -1.64 1.81 -2.25
H -0.23 -3.64 -0.64
O 1.32 -2.42 0.00
S 0.23 0.73 2.22
H -1.12 3.33 1.17
C 0.55 -1.70 0.94
S -1.58 1.00 1.33
H -0.27 3.55 -1.09
H 0.64 2.31 -0.27
H 0.07 1.59 -2.59
H -0.74 0.55 -1.43
C 0.79 -3.70 -0.23

Harmonic vibrations (cm^-1): 29, 60, 73, 81, 125, 150, 167, 201, 218, 232, 249, 325, 369, 430, 439, 521, 652, 745, 787, 791, 848, 907, 994, 1030, 1054, 1072, 1086, 1104, 1168, 1183, 1222, 1226, 1241, 1264, 1274, 1309, 1328, 1378, 1416, 1418, 1459, 1468, 1482, 1498, 1500, 1504, 1513, 1515, 1530, 2988, 2998, 3029, 3035, 3038, 3038, 3053, 3063, 3074, 3107, 3112, 3121, 3131, 3142
Zero-point energy: 517.8 kJ/mol
Entropy at 298.15 K (vibrations below 60 cm^-1 counted as 60): 467.5 J/(mol K)
Rotational constants (GHz): 1.552, 0.626, 0.523

CCCSSCF, C4H9FS2

16
CCCSSCF C4H9FS2
C -1.62 -1.74 -2.03
H 1.24 -0.10 2.00
H -0.44 0.03 1.51
S -1.05 -2.15 -0.38
H 0.31 0.60 -0.83
H 1.98 0.38 -0.31
H -2.60 -2.20 -2.15
H 1.59 2.32 1.39
H 0.32 2.15 2.59
F -1.75 -0.37 -2.21
S 0.93 -1.69 -0.49
C 0.56 0.42 1.32
C 0.95 0.09 -0.11
H -0.91 -2.11 -2.76
C 0.59 1.92 1.57
H -0.10 2.44 0.90

Harmonic vibrations (cm^-1): 44, 76, 92, 101, 207, 240, 253, 269, 382, 406, 524, 723, 736, 746, 859, 919, 944, 1029, 1060, 1082, 1121, 1252, 1264, 1268, 1330, 1349, 1376, 1417, 1466, 1470, 1500, 1508, 1515, 3037, 3041, 3049, 3066, 3084, 3108, 3118, 3120, 3146
Zero-point energy: 336.7 kJ/mol
Entropy at 298.15 K (vibrations below 60 cm^-1 counted as 60): 406.3 J/(mol K)
Rotational constants (GHz): 2.460, 1.024, 0.867

CCCSSCNC(C)=O, C6H13NOS2

23
CCCSSCNC(C)=O C6H13NOS2
H -0.88 3.28 -0.77
C 1.24 0.28 -2.51
H -1.36 -2.09 0.82
H 1.78 -2.11 2.93
C 1.16 -2.10 2.04
H -0.29 -0.92 0.05
H 0.79 -3.12 1.88
H 1.72 -0.38 -1.79
C -0.88 -1.12 0.95
C -1.38 2.31 -0.71
H 0.39 -0.11 2.34
N -0.72 1.39 -1.59
S -2.26 0.05 1.03
H 2.00 0.65 -3.18
H 1.79 -1.84 1.19
O 1.31 2.36 -1.34
C 0.64 1.44 -1.76
H -0.60 -1.37 3.05
H -1.20 0.54 -1.82
H -2.42 2.41 -1.01
H 0.50 -0.29 -3.07
C 0.01 -1.12 2.18
S -1.33 1.86 1.06

Harmonic vibrations (cm^-1): 26, 35, 58, 66, 73, 82, 116, 178, 224, 240, 262, 302, 369, 383, 463, 490, 523, 602, 657, 697, 720, 744, 822, 857, 919, 987, 1016, 1057, 1060, 1076, 1119, 1134, 1250, 1252, 1262, 1285, 1325, 1330, 1374, 1404, 1416, 1450, 1460, 1477, 1496, 1499, 1508, 1514, 1541, 1762, 3034, 3036, 3050, 3052, 3082, 3086, 3098, 3114, 3120, 3129, 3155, 3160, 3643
Zero-point energy: 500.8 kJ/mol
Entropy at 298.15 K (vibrations below 60 cm^-1 counted as 60): 492.2 J/(mol K)
Rotational constants (GHz): 1.069, 0.689, 0.505

CCCSSCO, C4H10OS2

17
CCCSSCO C4H10OS2
H 0.33 2.81 2.29
H 0.45 1.24 3.08
H -1.73 -0.90 -3.21
C 0.11 1.75 2.17
H -1.71 -1.21 -1.46
C -1.13 -1.28 -2.38
H 1.88 1.33 1.00
S 1.29 -1.01 -0.72
O -0.77 -2.59 -2.68
H -0.97 1.63 2.11
C 0.51 -0.29 0.76
H 0.46 1.72 0.05
C 0.80 1.19 0.93
S 0.28 -0.13 -2.25
H -0.56 -0.49 0.72
H -0.16 -2.88 -1.99
H 0.93 -0.87 1.59

Harmonic vibrations (cm^-1): 46, 70, 83, 117, 179, 241, 250, 270, 382, 396, 455, 523, 683, 722, 744, 856, 918, 928, 1060, 1075, 1087, 1120, 1197, 1251, 1261, 1323, 1330, 1376, 1408, 1417, 1463, 1486, 1500, 1508, 1514, 3033, 3036, 3037, 3049, 3080, 3097, 3115, 3120, 3121, 3768
Zero-point energy: 369.0 kJ/mol
Entropy at 298.15 K (vibrations below 60 cm^-1 counted as 60): 411.1 J/(mol K)
Rotational constants (GHz): 3.431, 0.834, 0.810

CCCSSCOC, C5H12OS2

20
CCCSSCOC C5H12OS2
S -2.05 -1.05 0.27
H 0.14 0.22 1.76
H 2.16 1.31 0.75
H 2.32 1.20 2.50
H 1.84 -1.81 0.25
H 1.15 -1.01 2.48
H -2.10 -1.59 -2.06
H 0.92 -0.52 -0.53
C -1.23 1.50 -1.50
H -2.20 1.94 -1.75
C -2.16 -0.66 -1.50
H -1.09 1.53 -0.42
O -1.14 0.17 -1.99
C 1.07 -0.34 1.63
H -0.44 2.06 -1.99
S -0.44 -2.30 0.31
C 0.97 -1.16 0.36
H -3.15 -0.20 -1.63
C 2.25 0.62 1.59
H 3.19 0.07 1.47

Harmonic vibrations (cm^-1): 38, 52, 84, 103, 126, 192, 211, 230, 242, 268, 383, 384, 475, 524, 692, 724, 747, 858, 918, 926, 973, 1059, 1079, 1120, 1137, 1183, 1216, 1251, 1264, 1308, 1327, 1334, 1373, 1416, 1457, 1471, 1479, 1497, 1500, 1507, 1515, 1519, 2998, 3008, 3034, 3039, 3047, 3073, 3080, 3105, 3116, 3118, 3138, 3147
Zero-point energy: 443.0 kJ/mol
Entropy at 298.15 K (vibrations below 60 cm^-1 counted as 60): 439.1 J/(mol K)
Rotational constants (GHz): 1.663, 0.990, 0.733

CCCSSCP(C)C, C6H15PS2

24
CCCSSCP(C)C C6H15PS2
C -2.13 0.23 -0.69
H -3.65 -1.65 -3.16
H -4.43 -0.62 -1.97
C -2.27 -0.38 -2.07
C 3.75 -0.15 1.22
C -3.54 -1.22 -2.17
S 0.85 -0.17 -0.56
H 3.60 0.21 0.20
H 1.96 2.08 0.85
H 0.01 -0.61 1.64
H -1.40 -1.00 -2.27
H -2.28 0.41 -2.81
H -2.94 0.93 -0.48
C 0.99 -0.71 1.18
H 4.59 0.39 1.66
H 1.22 -1.78 1.15
H -2.14 -0.53 0.09
P 2.26 0.09 2.26
C 1.95 1.87 1.92
H 0.99 2.16 2.34
S -0.62 1.23 -0.48
H 4.01 -1.21 1.18
H -3.53 -2.04 -1.45
H 2.73 2.45 2.41

Harmonic vibrations (cm^-1): 35, 40, 69, 86, 93, 152, 190, 211, 220, 233, 242, 258, 270, 285, 359, 384, 524, 624, 687, 711, 721, 736, 745, 755, 832, 856, 899, 914, 918, 970, 1060, 1074, 1120, 1144, 1198, 1251, 1262, 1314, 1328, 1329, 1374, 1407, 1417, 1460, 1461, 1471, 1475, 1483, 1500, 1507, 1514, 3027, 3028, 3032, 3034, 3044, 3047, 3077, 3093, 3109, 3112, 3116, 3117, 3118, 3125, 3130
Zero-point energy: 528.6 kJ/mol
Entropy at 298.15 K (vibrations below 60 cm^-1 counted as 60): 487.9 J/(mol K)
Rotational constants (GHz): 2.348, 0.416, 0.396